**Computed conformers (gas phase, atoms numbered as in the SMILES, hydrogens last, ±0.4 kJ/mol)**

**C[C@@H](CCc1ccccc1)CN(C)C**

conformer	shape	relative energy (kJ/mol)
1	C1-C2-C3-C4 -64°; C2-C3-C4-C5 -60°; C3-C4-C5-C6 -71°; C1-C2-C11-N12 55°; C2-C11-N12-C13 -171°	0.0
2	C1-C2-C3-C4 -174°; C2-C3-C4-C5 57°; C3-C4-C5-C6 -111°; C1-C2-C11-N12 55°; C2-C11-N12-C13 -171°	0.6
3	C1-C2-C3-C4 -63°; C2-C3-C4-C5 -174°; C3-C4-C5-C6 93°; C1-C2-C11-N12 57°; C2-C11-N12-C13 -171°	2.0
4	C1-C2-C3-C4 -172°; C2-C3-C4-C5 62°; C3-C4-C5-C6 62°; C1-C2-C11-N12 160°; C2-C11-N12-C13 164°	2.2
5	C1-C2-C3-C4 -173°; C2-C3-C4-C5 173°; C3-C4-C5-C6 87°; C1-C2-C11-N12 55°; C2-C11-N12-C13 67°	3.4

**O=[N+]([O-])c1ccc(/C=C\Cl)cc1**

conformer	shape	relative energy (kJ/mol)
1	O1-N2-C4-C5 0°; C6-C7-C8-C9 22°	0.0
2	O1-N2-C4-C5 1°; C6-C7-C8-C9 0°	0.2
3	O1-N2-C4-C5 180°; C6-C7-C8-C9 90°	8.2

**COC1CCCCCC1**

conformer	shape	relative energy (kJ/mol)
1	C1-O2-C3-C4 -80°	0.0
2	C1-O2-C3-C4 63°	0.9
3	C1-O2-C3-C4 163°	2.6
4	C1-O2-C3-C4 -159°	3.2
5	C1-O2-C3-C4 57°	9.7

**C/C(CS(C)(=O)=O)=N\O**

conformer	shape	relative energy (kJ/mol)
1	C1-C2-C3-S4 -76°; C2-C3-S4-C5 -66°; C2-N8-O9-H18 -178°	0.0
2	C1-C2-C3-S4 -65°; C2-C3-S4-C5 -174°; C2-N8-O9-H18 -180°	9.8
3	C1-C2-C3-S4 -75°; C2-C3-S4-C5 73°; C2-N8-O9-H18 -180°	14.3

**OC[C@@H]1NCO[C@@H](F)[C@@H]1O**

conformer	shape	relative energy (kJ/mol)
1	H11-O1-C2-C3 58°; O1-C2-C3-N4 55°; C7-C9-O10-H20 -43°; C2 on C3 equatorial; F8 on C7 axial; O10 on C9 axial; hydrogen bond O1-H···O10 2.04 Å	0.0
2	H11-O1-C2-C3 43°; O1-C2-C3-N4 -61°; C7-C9-O10-H20 56°; C2 on C3 equatorial; F8 on C7 axial; O10 on C9 axial	6.9
3	H11-O1-C2-C3 170°; O1-C2-C3-N4 -62°; C7-C9-O10-H20 -73°; C2 on C3 equatorial; F8 on C7 axial; O10 on C9 axial	8.8
4	H11-O1-C2-C3 -74°; O1-C2-C3-N4 -60°; C7-C9-O10-H20 -73°; C2 on C3 equatorial; F8 on C7 axial; O10 on C9 axial	10.5
5	H11-O1-C2-C3 48°; O1-C2-C3-N4 54°; C7-C9-O10-H20 -68°; C2 on C3 equatorial; F8 on C7 axial; O10 on C9 axial; hydrogen bond O1-H···O10 2.05 Å; hydrogen bond O10-H···N4 2.30 Å	12.9

**OC[C@@H]1NCO[C@H](F)[C@@H]1O**

conformer	shape	relative energy (kJ/mol)
1	H11-O1-C2-C3 57°; O1-C2-C3-N4 52°; C7-C9-O10-H20 40°; C2 on C3 equatorial; F8 on C7 equatorial; O10 on C9 axial; hydrogen bond O1-H···O10 1.98 Å	0.0
2	H11-O1-C2-C3 44°; O1-C2-C3-N4 -61°; C7-C9-O10-H20 41°; C2 on C3 equatorial; F8 on C7 equatorial; O10 on C9 axial	2.7
3	H11-O1-C2-C3 -78°; O1-C2-C3-N4 170°; C7-C9-O10-H20 40°; C2 on C3 equatorial; F8 on C7 equatorial; O10 on C9 axial	5.7
4	H11-O1-C2-C3 -172°; O1-C2-C3-N4 -178°; C7-C9-O10-H20 -94°; C2 on C3 axial; F8 on C7 axial; O10 on C9 equatorial; hydrogen bond O10-H···O1 1.89 Å	7.6
5	H11-O1-C2-C3 -171°; O1-C2-C3-N4 -175°; C7-C9-O10-H20 43°; C2 on C3 equatorial; F8 on C7 equatorial; O10 on C9 axial	8.5